**Conformers, computed (isolated molecules, atoms numbered as in the SMILES, hydrogens last, ±0.1 kcal/mol)**

**C[C@H]1NCN(C(N)=O)C[C@H]1[C@@H](C)c1nnn(C#N)n1**

conformer	shape	relative energy (kcal/mol)
1	C4-N5-C6-N7 -174°; N5-C6-N7-H27 -38°; C9-C10-C11-C12 -78°; C10-C11-C13-N14 -89°	0.00
2	C4-N5-C6-N7 10°; N5-C6-N7-H27 35°; C9-C10-C11-C12 -140°; C10-C11-C13-N14 -71°	0.34
3	C4-N5-C6-N7 8°; N5-C6-N7-H27 171°; C9-C10-C11-C12 -141°; C10-C11-C13-N14 -68°	0.69
4	C4-N5-C6-N7 -179°; N5-C6-N7-H27 -42°; C9-C10-C11-C12 -71°; C10-C11-C13-N14 -80°	1.63
5	C4-N5-C6-N7 8°; N5-C6-N7-H27 171°; C9-C10-C11-C12 -47°; C10-C11-C13-N14 -77°	1.76

**C[C@H]1NCN(C(N)=O)C[C@@H]1[C@H](C)c1nnn(C#N)n1**

conformer	shape	relative energy (kcal/mol)
1	C4-N5-C6-N7 -36°; N5-C6-N7-H27 -167°; C9-C10-C11-C12 54°; C10-C11-C13-N14 71°	0.00
2	C4-N5-C6-N7 173°; N5-C6-N7-H27 34°; C9-C10-C11-C12 80°; C10-C11-C13-N14 -84°	0.17
3	C4-N5-C6-N7 24°; N5-C6-N7-H27 167°; C9-C10-C11-C12 51°; C10-C11-C13-N14 71°	0.33
4	C4-N5-C6-N7 -2°; N5-C6-N7-H27 171°; C9-C10-C11-C12 83°; C10-C11-C13-N14 -77°; hydrogen bond N3-H···N14 2.23 Å	0.39
5	C4-N5-C6-N7 179°; N5-C6-N7-H27 37°; C9-C10-C11-C12 -172°; C10-C11-C13-N14 80°	0.46

**C[C@H]1NCN(C[C@H]2CCC[C@H](CN)[C@H]2[Si](C)(C)C)CCC[C@H]1F**

conformer	shape	relative energy (kcal/mol)
1	C4-N5-C6-C7 153°; N5-C6-C7-C8 162°; C10-C11-C12-N13 58°; C11-C12-N13-H43 -176°; C11-C14-Si15-C16 -77°; C6 on C7 axial; C12 on C11 equatorial; Si15 on C14 equatorial	0.00
2	C4-N5-C6-C7 68°; N5-C6-C7-C8 48°; C10-C11-C12-N13 160°; C11-C12-N13-H43 -67°; C11-C14-Si15-C16 -81°; C6 on C7 axial; C12 on C11 equatorial; Si15 on C14 equatorial	0.31
3	C4-N5-C6-C7 -156°; N5-C6-C7-C8 67°; C10-C11-C12-N13 -66°; C11-C12-N13-H43 169°; C11-C14-Si15-C16 179°	0.96
4	C4-N5-C6-C7 -55°; N5-C6-C7-C8 -179°; C10-C11-C12-N13 170°; C11-C12-N13-H43 -60°; C11-C14-Si15-C16 -176°	1.62
5	C4-N5-C6-C7 -55°; N5-C6-C7-C8 -179°; C10-C11-C12-N13 165°; C11-C12-N13-H43 62°; C11-C14-Si15-C16 54°	1.84